## Conformers of S[C@H]1C[C@@H](Cc2ccccc2)CO1, calculated (gas phase, atoms numbered as in the SMILES, hydrogens last, ±0.4 kJ/mol)

conformer	shape	ΔE (kJ/mol)
1	H14-S1-C2-C3 -179°; C3-C4-C5-C6 179°; C4-C5-C6-C7 -104°	0.00
2	H14-S1-C2-C3 180°; C3-C4-C5-C6 -63°; C4-C5-C6-C7 -72°	0.18
3	H14-S1-C2-C3 180°; C3-C4-C5-C6 -64°; C4-C5-C6-C7 -73°	4.23
4	H14-S1-C2-C3 -50°; C3-C4-C5-C6 -65°; C4-C5-C6-C7 -79°	7.54
5	H14-S1-C2-C3 -50°; C3-C4-C5-C6 177°; C4-C5-C6-C7 -99°	7.64